Computed vibrations (isolated molecules, harmonic)

O=C(O)c1cc(Br)[nH]n1, C4H3BrN2O2

Frequencies (harmonic, cm-1): 79, 126, 132, 277, 279, 292, 485, 532, 540, 616, 636, 679, 741, 788, 845, 984, 996, 1089, 1184, 1216, 1277, 1356, 1410, 1473, 1515, 1558, 1842, 3295, 3666, 3726
Zero-point energy: 201 kJ/mol
Entropy at 298.15 K (vibrations below 60 cm^-1 counted as 60): 378.3 J/(mol K)
Rotational constants (GHz): 4.369, 0.473, 0.427

C[Si](C)(C)C[C@H](CCCc1cncnc1)Oc1ncoc1F, C15H22FN3O2Si

Frequencies (harmonic, cm-1): 19, 24, 30, 35, 38, 59, 61, 80, 113, 123, 127, 148, 158, 172, 192, 201, 213, 217, 232, 250, 264, 270, 309, 322, 351, 378, 409, 411, 450, 474, 518, 552, 614, 625, 630, 638, 658, 670, 678, 702, 706, 707, 719, 743, 757, 781, 800, 805, 818, 826, 860, 865, 880, 889, 912, 932, 942, 978, 1002, 1012, 1036, 1053, 1065, 1083, 1125, 1131, 1133, 1157, 1162, 1187, 1197, 1222, 1235, 1248, 1261, 1265, 1288, 1291, 1298, 1314, 1330, 1351, 1369, 1386, 1393, 1394, 1430, 1433, 1448, 1455, 1457, 1458, 1461, 1468, 1469, 1471, 1476, 1485, 1496, 1506, 1560, 1604, 1632, 1763, 3004, 3023, 3026, 3026, 3039, 3040, 3049, 3056, 3072, 3084, 3093, 3103, 3105, 3107, 3109, 3110, 3110, 3115, 3146, 3156, 3192, 3292
Zero-point energy: 936 kJ/mol
Entropy at 298.15 K (vibrations below 60 cm^-1 counted as 60): 679.7 J/(mol K)
Rotational constants (GHz): 0.340, 0.186, 0.153